Relaxed molecules: computed positions (Å); atoms in the order of the SMILES, hydrogens last

C/N=C(\Br)CCOC

Double bond: N2=C3

N2=C3 Z: C1 and Br4 on the same side

atom x y z
C1 -0.083 -2.592 1.874
N2 -0.657 -1.832 0.782
C3 0.040 -1.279 -0.087
Br4 2.006 -1.389 -0.092
C5 -0.496 -0.492 -1.242
C6 -0.025 0.948 -1.250
O7 -0.422 1.545 -0.039
C8 0.063 2.863 0.070
H9 0.412 -3.484 1.489
H10 -0.876 -2.888 2.553
H11 0.656 -1.998 2.411
H12 -1.582 -0.528 -1.168
H13 -0.185 -0.970 -2.171
H14 1.064 0.995 -1.358
H15 -0.473 1.472 -2.101
H16 1.157 2.880 0.063
H17 -0.297 3.263 1.013
H18 -0.303 3.488 -0.750

F/C=C/C=C/CCl

Double bonds: C2=C3, C4=C5

C2=C3 E: F1 and C4 on opposite sides
C4=C5 E: C3 and C6 on opposite sides

atom x y z
F1 3.567 -0.436 1.332
C2 2.546 -0.480 0.468
C3 1.339 -0.023 0.794
C4 0.232 -0.073 -0.140
C5 -0.996 0.383 0.136
C6 -2.110 0.333 -0.842
Cl7 -3.443 -0.711 -0.236
H8 2.820 -0.914 -0.483
H9 1.182 0.393 1.780
H10 0.426 -0.508 -1.116
H11 -1.215 0.808 1.108
H12 -1.791 -0.084 -1.793
H13 -2.558 1.309 -1.006